# Computed electron affinities of radicals (isolated molecules, 298.15 K, from a machine-learned potential, ±0.02 eV)

radical,anion,electron affinity (eV)
O=CC1=N[N]C(F)=C1,O=Cc1cc(F)[n-]n1,3.829